**Conformers of CN[C@H]1CCC[C@@H](OC(=O)c2ncc(Br)[nH]2)C1 (computed, gas phase, atoms numbered as in the SMILES, hydrogens last, from a machine-learned potential, ±0.1 kcal/mol)**

conformer	shape	relative energy (kcal/mol)
1	C1-N2-C3-C4 166°; C6-C7-O8-C9 -82°; C7-O8-C9-O10 -1°; O8-C9-C11-N12 -1°; N2 on C3 equatorial; O8 on C7 equatorial	0.00
2	C1-N2-C3-C4 172°; C6-C7-O8-C9 -82°; C7-O8-C9-O10 -1°; O8-C9-C11-N12 -1°; N2 on C3 equatorial; O8 on C7 equatorial	0.40
3	C1-N2-C3-C4 73°; C6-C7-O8-C9 -156°; C7-O8-C9-O10 1°; O8-C9-C11-N12 -179°; N2 on C3 equatorial; O8 on C7 equatorial	1.53
4	C1-N2-C3-C4 -68°; C6-C7-O8-C9 -82°; C7-O8-C9-O10 -1°; O8-C9-C11-N12 0°; N2 on C3 equatorial; O8 on C7 equatorial	1.63
5	C1-N2-C3-C4 65°; C6-C7-O8-C9 -81°; C7-O8-C9-O10 0°; O8-C9-C11-N12 -179°; N2 on C3 equatorial; O8 on C7 equatorial	2.17